# Bonds broken and formed (calculated, gas phase, 298.15 K, bond dissociation enthalpies in kJ/mol, machine-learned potential, ±3 kJ/mol)

NCc1cccc(C=CCCc2ccccc2)c1 + F (hydrogen fluoride) -> Fc1cccc(C=CCCc2ccccc2)c1 + CN (methylamine): ΔH 52 kJ/mol
  broken: C-C in NCc1cccc(C=CCCc2ccccc2)c1 400, F-H in F (hydrogen fluoride) 570
  formed: C-F in Fc1cccc(C=CCCc2ccccc2)c1 530, C-H in CN (methylamine) 388